Computed electron affinities of radicals (isolated molecules, 298.15 K, ±1.9 kJ/mol)

radical	anion	electron affinity (kJ/mol)
CCCC(Br)CC[O]	CCCC(Br)CC[O-]	215.5